**Electron affinities of radicals (computed, isolated molecules, 298.15 K, from a machine-learned potential, ±0.6 kcal/mol)**

| radical | anion | electron affinity (kcal/mol) |
| --- | --- | --- |
| COC(=O)C1=Nc2ccc(N(C)C)cc2[N]1 | COC(=O)c1nc2ccc(N(C)C)cc2[n-]1 | 69.3 |
| COC(=O)c1nc2ccc([N]C(C)=O)cc2[nH]1 | COC(=O)c1nc2ccc([N-]C(C)=O)cc2[nH]1 | 66.6 |
| [CH2]C(=O)Nc1ccc2nc(C(=O)OC)[nH]c2c1 | [CH2-]C(=O)Nc1ccc2nc(C(=O)OC)[nH]c2c1 | 47.9 |
| COC(=O)C1=Nc2ccc(NC(C)=O)cc2[N]1 | COC(=O)c1nc2ccc(NC(C)=O)cc2[n-]1 | 82.6 |
| COC(=O)C1=Nc2ccc(OC)cc2[N]1 | COC(=O)c1nc2ccc(OC)cc2[n-]1 | 75.6 |
| COC(=O)c1nc2ccc([S])cc2[nH]1 | COC(=O)c1nc2ccc([S-])cc2[nH]1 | 60.0 |
| COC(=O)C1=Nc2ccc(S)cc2[N]1 | COC(=O)c1nc2ccc(S)cc2[n-]1 | 81.7 |
| COc1ccc2nc(C([O])=O)[nH]c2c1 | COc1ccc2nc(C(=O)[O-])[nH]c2c1 | 93.4 |
| COc1ccc2c(c1)[N]C(C(=O)O)=N2 | COc1ccc2nc(C(=O)O)[n-]c2c1 | 83.7 |
| COc1ccc2c(c1)[N]C(C(C)(C)C)=N2 | COc1ccc2nc(C(C)(C)C)[n-]c2c1 | 65.7 |
| COc1ccc2c(c1)[N]C(C(F)(F)F)=N2 | COc1ccc2nc(C(F)(F)F)[n-]c2c1 | 79.0 |
| COc1ccc2nc(C([NH])=O)[nH]c2c1 | COc1ccc2nc(C([NH-])=O)[nH]c2c1 | 76.6 |
| COc1ccc2c(c1)[N]C(C(N)=O)=N2 | COc1ccc2nc(C(N)=O)[n-]c2c1 | 76.1 |